## Enthalpies of homolysis, computed (isolated molecules, 298.15 K, ±2 kJ/mol)

### C=Cc1ccc(N)cn1

bond,radicals formed,enthalpy of homolysis (kJ/mol)
C-C,[CH]=C + Nc1cc[c]nc1,474
C-H,C=Cc1c[c]c(N)cn1 + [H],471
C-H,C=Cc1[c]cc(N)cn1 + [H],470
C-H,[CH]=Cc1ccc(N)cn1 + [H],465
C-H,C=Cc1ccc(N)[c]n1 + [H],442
C-H,C=[C]c1ccc(N)cn1 + [H],442
C-N,C=Cc1cc[c]cn1 + [NH2],437
N-H,C=Cc1ccc([NH])cn1 + [H],372

### C=CS(=O)(=O)CCc1ccc(OC)cc1

bond,radicals formed,enthalpy of homolysis (kJ/mol)
C-H,C=CS(=O)(=O)CCc1c[c]c(OC)cc1 + [H],471
C-H,C=CS(=O)(=O)CCc1[c]cc(OC)cc1 + [H],470
C-H,C=[C]S(=O)(=O)CCc1ccc(OC)cc1 + [H],467
C-H,[CH]=CS(=O)(=O)CCc1ccc(OC)cc1 + [H],464
C-C,[CH2]CS(=O)(=O)C=C + COc1cc[c]cc1,436
C-O,C=CS(=O)(=O)CCc1cc[c]cc1 + C[O],428
C-H,C=CS(=O)(=O)[CH]Cc1ccc(OC)cc1 + [H],417
C-H,[CH2]Oc1ccc(CCS(=O)(=O)C=C)cc1 + [H],409
C-H,C=CS(=O)(=O)C[CH]c1ccc(OC)cc1 + [H],366
C-C,[CH2]S(=O)(=O)C=C + [CH2]c1ccc(OC)cc1,341
C-S,[CH]=C + COc1ccc(CC[S](=O)=O)cc1,334
C-S,C=C[S](=O)=O + [CH2]Cc1ccc(OC)cc1,309
C-O,C=CS(=O)(=O)CCc1ccc([O])cc1 + [CH3],273

### CC(=O)NC=CCC(N)=O

bond,radicals formed,enthalpy of homolysis (kJ/mol)
C-N,CC([NH])=O + [CH]=CCC(N)=O,477
N-H,CC(=O)NC=CCC([NH])=O + [H],477
C-H,CC(=O)NC=[C]CC(N)=O + [H],468
C-H,CC(=O)N[C]=CCC(N)=O + [H],464
C-C,[CH]=CNC(C)=O + [CH2]C(N)=O,428
C-N,CC(=O)NC=CC[C]=O + [NH2],424
C-H,[CH2]C(=O)NC=CCC(N)=O + [H],409
N-H,CC(=O)[N]C=CCC(N)=O + [H],405
C-C,[CH3] + NC(=O)CC=CN[C]=O,376
C-H,CC(=O)NC=C[CH]C(N)=O + [H],345
C-N,C[C]=O + [NH]C=CCC(N)=O,343
C-C,[CH2]C=CNC(C)=O + N[C]=O,309

### O=CCC=CB(O)O

bond,radicals formed,enthalpy of homolysis (kJ/mol)
B-O,O=CCC=C[B]O + [OH],619
C-B,[CH]=CCC=O + O[B]O,485
O-H,[O]B(O)C=CCC=O + [H],482
C-H,O=CC[C]=CB(O)O + [H],445
C-H,O=CCC=[C]B(O)O + [H],435
C-C,[CH2]C=O + [CH]=CB(O)O,381
C-H,O=[C]CC=CB(O)O + [H],372
C-H,O=C[CH]C=CB(O)O + [H],327
C-C,[CH]=O + [CH2]C=CB(O)O,278

### COc1cncc(Cc2ccccc2)c1

bond,radicals formed,enthalpy of homolysis (kJ/mol)
C-H,COc1cncc(Cc2cc[c]cc2)c1 + [H],473
C-H,COc1cncc(Cc2[c]cccc2)c1 + [H],471
C-H,COc1cncc(Cc2c[c]ccc2)c1 + [H],471
C-H,COc1[c]c(Cc2ccccc2)cnc1 + [H],471
C-H,COc1cn[c]c(Cc2ccccc2)c1 + [H],453
C-H,COc1[c]ncc(Cc2ccccc2)c1 + [H],444
C-O,C[O] + [c]1cncc(Cc2ccccc2)c1,425
C-H,[CH2]Oc1cncc(Cc2ccccc2)c1 + [H],409
C-C,COc1c[c]cnc1 + [CH2]c1ccccc1,382
C-C,[CH2]c1cncc(OC)c1 + [c]1ccccc1,380
C-H,COc1cncc([CH]c2ccccc2)c1 + [H],348
C-O,[CH3] + [O]c1cncc(Cc2ccccc2)c1,275

### O=[N+]([O-])N1CCC(c2ccccc2)CC1

bond,radicals formed,enthalpy of homolysis (kJ/mol)
C-H,O=[N+]([O-])N1CCC(c2cc[c]cc2)CC1 + [H],473
C-H,O=[N+]([O-])N1CCC(c2c[c]ccc2)CC1 + [H],471
C-H,O=[N+]([O-])N1CCC(c2[c]cccc2)CC1 + [H],469
C-C,O=[N+]([O-])N1CC[CH]CC1 + [c]1ccccc1,426
C-H,O=[N+]([O-])N1C[CH]C(c2ccccc2)CC1 + [H],420
C-H,O=[N+]([O-])N1[CH]CC(c2ccccc2)CC1 + [H],390
C-H,O=[N+]([O-])N1CC[C](c2ccccc2)CC1 + [H],371
N-N,O=[N+][O-] + c1ccc(C2CC[N]CC2)cc1,205

### CC(=O)Oc1ccc2ccc(C3CC3)nc2c1

bond,radicals formed,enthalpy of homolysis (kJ/mol)
C-H,CC(=O)Oc1[c]c2nc(C3CC3)ccc2cc1 + [H],489
C-H,CC(=O)Oc1[c]cc2ccc(C3CC3)nc2c1 + [H],479
C-H,CC(=O)Oc1ccc2c[c]c(C3CC3)nc2c1 + [H],473
C-H,CC(=O)Oc1c[c]c2ccc(C3CC3)nc2c1 + [H],473
C-H,CC(=O)Oc1ccc2[c]cc(C3CC3)nc2c1 + [H],470
C-H,CC(=O)Oc1ccc2ccc(C3[CH]C3)nc2c1 + [H],462
C-C,CC(=O)Oc1ccc2cc[c]nc2c1 + [CH]1CC1,461
C-H,CC(=O)Oc1ccc2ccc([C]3CC3)nc2c1 + [H],422
C-O,CC([O])=O + [c]1ccc2ccc(C3CC3)nc2c1,419
C-H,[CH2]C(=O)Oc1ccc2ccc(C3CC3)nc2c1 + [H],412
C-C,[CH3] + O=[C]Oc1ccc2ccc(C3CC3)nc2c1,396
C-O,C[C]=O + [O]c1ccc2ccc(C3CC3)nc2c1,315

### CCCC(C)(C)S(C)(=O)=O

bond,radicals formed,enthalpy of homolysis (kJ/mol)
C-H,[CH2]S(=O)(=O)C(C)(C)CCC + [H],436
C-H,[CH2]CCC(C)(C)S(C)(=O)=O + [H],427
C-H,[CH2]C(C)(CCC)S(C)(=O)=O + [H],425
C-H,C[CH]CC(C)(C)S(C)(=O)=O + [H],412
C-H,CC[CH]C(C)(C)S(C)(=O)=O + [H],408
C-C,[CH3] + [CH2]CC(C)(C)S(C)(=O)=O,373
C-C,[CH2]C + [CH2]C(C)(C)S(C)(=O)=O,363
C-C,CCC[C](C)S(C)(=O)=O + [CH3],361
C-C,[CH2]CC + C[C](C)S(C)(=O)=O,359
C-S,CCC[C](C)C + C[S](=O)=O,292
C-S,CCCC(C)(C)[S](=O)=O + [CH3],288